Computed acidities (gas phase, 298.15 K, ±2 kJ/mol)

OCCc1ccn[nH]1

ion formed: atom; deprotonation enthalpy (kJ/mol)
OCCc1ccn[n-]1: N; 1443

COC(=O)COC(=O)c1cccc(C(=O)OC)c1

COC(=O)[CH-]OC(=O)c1cccc(C(=O)OC)c1: C; 1508